Bonds broken and formed, computed (isolated molecules, 298.15 K, bond dissociation enthalpies in kJ/mol, machine-learned potential, ±2 kJ/mol)

FC1CCCC(F)O1 + methane (C) -> CC1CCCC(F)O1 + hydrogen fluoride (F)
Broken: C-F in FC1CCCC(F)O1 490, C-H in methane (C) 438
Formed: C-C in CC1CCCC(F)O1 378, F-H in hydrogen fluoride (F) 570
ΔH = 928 - 948 = -20 kJ/mol

FC1CCCC(c2ccccc2)O1 + hydrogen peroxide (OO) -> phenol (Oc1ccccc1) + OC1CCCC(F)O1
Broken: C-C in FC1CCCC(c2ccccc2)O1 425, O-O in hydrogen peroxide (OO) 210
Formed: C-O in phenol (Oc1ccccc1) 466, C-O in OC1CCCC(F)O1 418
ΔH = 635 - 884 = -249 kJ/mol

N#CC1CCCC(Br)O1 + ammonia (N) -> N#CC1CCCC(N)O1 + hydrogen bromide (Br)
Broken: C-Br in N#CC1CCCC(Br)O1 295, N-H in ammonia (N) 449
Formed: C-N in N#CC1CCCC(N)O1 385, Br-H in hydrogen bromide (Br) 365
ΔH = 744 - 750 = -6 kJ/mol

N#CC1CCCC(Cc2ccccc2)O1 + hydrogen fluoride (F) -> FC1CCCC(Cc2ccccc2)O1 + hydrogen cyanide (C#N)
Broken: C-C in N#CC1CCCC(Cc2ccccc2)O1 481, F-H in hydrogen fluoride (F) 570
Formed: C-F in FC1CCCC(Cc2ccccc2)O1 496, C-H in hydrogen cyanide (C#N) 528
ΔH = 1051 - 1024 = 27 kJ/mol

N#CC1CCCC(Cl)O1 + ammonia (N) -> N#CC1CCCC(N)O1 + hydrogen chloride (Cl)
Broken: C-Cl in N#CC1CCCC(Cl)O1 355, N-H in ammonia (N) 449
Formed: C-N in N#CC1CCCC(N)O1 385, Cl-H in hydrogen chloride (Cl) 431
ΔH = 804 - 816 = -12 kJ/mol